Proton affinities (computed, isolated molecules, 298.15 K, ±0.02 eV)

**CNC1NC(C#Cc2cc[nH]n2)CS1**

ion formed: atom, proton affinity (eV)
C[NH2+]C1NC(C#Cc2cc[nH]n2)CS1: N, 9.888
CNC1[NH2+]C(C#Cc2cc[nH]n2)CS1: N, 9.746
CNC1NC(C#Cc2cc[nH][nH+]2)CS1: N, 9.375

**CNC1NC(OC(F)(F)F)CC1Cl**

C[NH2+]C1NC(OC(F)(F)F)CC1Cl: N, 9.700
CNC1[NH2+]C(OC(F)(F)F)CC1Cl: N, 9.377